# Isomers, computed (isolated molecules, 298.15 K)

## C13H14ClNO2 (±0.3 kcal/mol)

isomer: enthalpy above the lowest of these (kcal/mol)
C=C[C@H](N/C=C/OC(C)=O)c1ccc(Cl)cc1: 2.4
C=C[C@H](N/C=C\OC(C)=O)c1ccc(Cl)cc1: 0.0

## C5H8FNOS (±0.4 kcal/mol)

CS[C@H]1C(=O)N[C@@H]1CF: 9.8
O=C1C[C@H](F)CCN1S: 0.0

## C12H17P (±0.2 kcal/mol)

C/C(=C\P(C)C)Cc1ccccc1: 0.3
C/C(=C/P(C)C)Cc1ccccc1: 0.0

## C13H24N4O2S (±0.3 kcal/mol)

C[C@H]1CC[C@@H](COCc2nnsn2)C[C@@H]1OCN(C)C: 2.3
C[C@H]1CC[C@@H](COCc2nnsn2)C[C@H]1OCN(C)C: 2.1
C[C@H]1CC[C@H](COCc2nnsn2)C[C@H]1OCN(C)C: 0.6
C[C@H]1CC[C@H](COCc2nnsn2)C[C@@H]1OCN(C)C: 0.0

## C4H5Br (±0.15 kcal/mol)

C=C/C=C/Br: 0.3
C=C/C=C\Br: 0.0

## C10H14Cl2N3O2P (±0.3 kcal/mol)

CN[C@H](C(=O)O)[P@@](C)[C@@H](Cl)Cc1cnncc1Cl: 1.1
CN[C@H](C(=O)O)[P@](C)[C@@H](Cl)Cc1cnncc1Cl: 0.9
CN[C@H](C(=O)O)[P@](C)[C@H](Cl)Cc1cnncc1Cl: 0.4
CN[C@H](C(=O)O)[P@@](C)[C@H](Cl)Cc1cnncc1Cl: 0.0